Computed conformers (gas phase, atoms numbered as in the SMILES, hydrogens last, machine-learned potential, ±0.1 kcal/mol)

COc1cccc(C(N)=O)n1

| conformer | shape | relative energy (kcal/mol) |
| --- | --- | --- |
| 1 | C1-O2-C3-C4 180°; C6-C7-C8-N9 179°; C7-C8-N9-H18 -180° | 0.00 |
| 2 | C1-O2-C3-C4 0°; C6-C7-C8-N9 -180°; C7-C8-N9-H18 179° | 3.20 |
| 3 | C1-O2-C3-C4 178°; C6-C7-C8-N9 31°; C7-C8-N9-H18 173° | 7.01 |

COc1cccc(C2CC2)n1

| conformer | shape | relative energy (kcal/mol) |
| --- | --- | --- |
| 1 | C1-O2-C3-C4 179°; C6-C7-C8-C9 146° | 0.00 |
| 2 | C1-O2-C3-C4 -180°; C6-C7-C8-C9 -35° | 1.93 |